Calculated conformers (gas phase, atoms numbered as in the SMILES, hydrogens last, from a machine-learned potential, ±0.1 kcal/mol)

C=CC[C@H]1C=C[C@H](C#CC)C=C1:

conformer	shape	relative energy (kcal/mol)
1	C1-C2-C3-C4 118°; C2-C3-C4-C5 170°	0.00
2	C1-C2-C3-C4 -123°; C2-C3-C4-C5 -63°	0.26
3	C1-C2-C3-C4 113°; C2-C3-C4-C5 61°	0.50
4	C1-C2-C3-C4 10°; C2-C3-C4-C5 70°	1.09
5	C1-C2-C3-C4 0°; C2-C3-C4-C5 -64°	2.30

C=CC[C@H]1C=C[C@H](C#N)C=C1:

conformer	shape	relative energy (kcal/mol)
1	C1-C2-C3-C4 118°; C2-C3-C4-C5 169°	0.00
2	C1-C2-C3-C4 119°; C2-C3-C4-C5 -62°	0.26
3	C1-C2-C3-C4 112°; C2-C3-C4-C5 61°	0.60
4	C1-C2-C3-C4 10°; C2-C3-C4-C5 70°	1.10
5	C1-C2-C3-C4 0°; C2-C3-C4-C5 -64°	2.30

C=CC[C@H]1C=C[C@@H](C(=C)C)C=C1:

conformer	shape	relative energy (kcal/mol)
1	C1-C2-C3-C4 118°; C2-C3-C4-C5 170°; C6-C7-C8-C9 -117°	0.00
2	C1-C2-C3-C4 -120°; C2-C3-C4-C5 -63°; C6-C7-C8-C9 -118°	0.10
3	C1-C2-C3-C4 -113°; C2-C3-C4-C5 175°; C6-C7-C8-C9 -117°	0.46
4	C1-C2-C3-C4 123°; C2-C3-C4-C5 -60°; C6-C7-C8-C9 23°	1.00
5	C1-C2-C3-C4 10°; C2-C3-C4-C5 70°; C6-C7-C8-C9 -118°	1.12

C=CC[C@H]1C=C[C@H](C(=O)O)C=C1:

conformer	shape	relative energy (kcal/mol)
1	C1-C2-C3-C4 118°; C2-C3-C4-C5 171°; C6-C7-C8-O9 -2°; C7-C8-O10-H22 -180°	0.00
2	C1-C2-C3-C4 118°; C2-C3-C4-C5 171°; C6-C7-C8-O9 -124°; C7-C8-O10-H22 180°	0.06
3	C1-C2-C3-C4 -122°; C2-C3-C4-C5 -63°; C6-C7-C8-O9 -5°; C7-C8-O10-H22 180°	0.25
4	C1-C2-C3-C4 122°; C2-C3-C4-C5 -62°; C6-C7-C8-O9 -4°; C7-C8-O10-H22 180°	0.31
5	C1-C2-C3-C4 -112°; C2-C3-C4-C5 174°; C6-C7-C8-O9 -3°; C7-C8-O10-H22 180°	0.55

C=CC[C@H]1C=C[C@@H]([C@@H]2CO2)C=C1:

conformer	shape	relative energy (kcal/mol)
1	C1-C2-C3-C4 -117°; C2-C3-C4-C5 64°; C6-C7-C8-C9 -92°	0.00
2	C1-C2-C3-C4 117°; C2-C3-C4-C5 171°; C6-C7-C8-C9 -91°	0.05
3	C1-C2-C3-C4 120°; C2-C3-C4-C5 -64°; C6-C7-C8-C9 -94°	0.06
4	C1-C2-C3-C4 120°; C2-C3-C4-C5 -63°; C6-C7-C8-C9 29°	0.09
5	C1-C2-C3-C4 -121°; C2-C3-C4-C5 -63°; C6-C7-C8-C9 -92°	0.19

C=CC[C@H]1C=C[C@@H](CC(=O)O)C=C1:

conformer	shape	relative energy (kcal/mol)
1	C1-C2-C3-C4 -115°; C2-C3-C4-C5 -60°; C6-C7-C8-C9 -169°; C7-C8-C9-O10 12°; C8-C9-O11-H25 -178°	0.00
2	C1-C2-C3-C4 117°; C2-C3-C4-C5 170°; C6-C7-C8-C9 -67°; C7-C8-C9-O10 -14°; C8-C9-O11-H25 178°	0.02
3	C1-C2-C3-C4 117°; C2-C3-C4-C5 171°; C6-C7-C8-C9 -169°; C7-C8-C9-O10 14°; C8-C9-O11-H25 -178°	0.06
4	C1-C2-C3-C4 -115°; C2-C3-C4-C5 173°; C6-C7-C8-C9 -66°; C7-C8-C9-O10 -14°; C8-C9-O11-H25 178°	0.52
5	C1-C2-C3-C4 122°; C2-C3-C4-C5 -64°; C6-C7-C8-C9 62°; C7-C8-C9-O10 86°; C8-C9-O11-H25 172°	0.63